Calculated conformers (isolated molecules, atoms numbered as in the SMILES, hydrogens last, machine-learned potential, ±0.4 kJ/mol)

NC(=O)CC(=O)/C=C(/O)C(F)(F)F

conformer: shape | energy above the lowest (kJ/mol)
- 1: H14-N1-C2-O3 8°; N1-C2-C4-C5 38°; C2-C4-C5-O6 -37°; C4-C5-C7-C8 173°; C7-C8-O9-H19 179°; hydrogen bond N1-H···O6 1.99 Å | 0.0
- 2: H14-N1-C2-O3 166°; N1-C2-C4-C5 34°; C2-C4-C5-O6 -28°; C4-C5-C7-C8 -173°; C7-C8-O9-H19 -176°; hydrogen bond N1-H···O6 1.97 Å | 0.1

NC(=O)CC(=O)/C=C(\O)C(F)(F)F

- 1: H14-N1-C2-O3 168°; N1-C2-C4-C5 49°; C2-C4-C5-O6 -55°; C4-C5-C7-C8 178°; C7-C8-O9-H19 0°; hydrogen bond N1-H···O6 2.09 Å; hydrogen bond O9-H···O6 1.67 Å | 0.0
- 2: H14-N1-C2-O3 -8°; N1-C2-C4-C5 -51°; C2-C4-C5-O6 61°; C4-C5-C7-C8 -179°; C7-C8-O9-H19 0°; hydrogen bond N1-H···O6 2.13 Å; hydrogen bond O9-H···O6 1.67 Å | 0.0
- 3: H14-N1-C2-O3 170°; N1-C2-C4-C5 52°; C2-C4-C5-O6 -66°; C4-C5-C7-C8 -179°; C7-C8-O9-H19 0°; hydrogen bond N1-H···O6 2.16 Å; hydrogen bond O9-H···O6 1.67 Å | 0.2
- 4: H14-N1-C2-O3 -5°; N1-C2-C4-C5 -95°; C2-C4-C5-O6 119°; C4-C5-C7-C8 -179°; C7-C8-O9-H19 -1°; hydrogen bond O9-H···O6 1.69 Å | 3.9
- 5: H14-N1-C2-O3 7°; N1-C2-C4-C5 93°; C2-C4-C5-O6 -92°; C4-C5-C7-C8 -14°; C7-C8-O9-H19 -25°; hydrogen bond O9-H···O3 1.61 Å | 9.0

NC(=O)CC(=O)/C=C(/O)C(F)F

- 1: H13-N1-C2-O3 -9°; N1-C2-C4-C5 -44°; C2-C4-C5-O6 49°; C4-C5-C7-C8 -173°; C7-C8-O9-H18 -174°; hydrogen bond N1-H···O6 2.02 Å | 0.0
- 2: H13-N1-C2-O3 -167°; N1-C2-C4-C5 -38°; C2-C4-C5-O6 36°; C4-C5-C7-C8 -170°; C7-C8-O9-H18 -173°; hydrogen bond N1-H···O6 1.98 Å | 0.1
- 3: H13-N1-C2-O3 9°; N1-C2-C4-C5 44°; C2-C4-C5-O6 -42°; C4-C5-C7-C8 -175°; C7-C8-O9-H18 -173°; hydrogen bond N1-H···O6 2.01 Å | 0.2
- 4: H13-N1-C2-O3 -166°; N1-C2-C4-C5 -35°; C2-C4-C5-O6 26°; C4-C5-C7-C8 177°; C7-C8-O9-H18 173°; hydrogen bond N1-H···O6 1.98 Å | 0.2

NC(=O)CC(=O)/C=C(\O)CC(=O)O

- 1: H14-N1-C2-O3 168°; N1-C2-C4-C5 50°; C2-C4-C5-O6 -56°; C4-C5-C7-C8 178°; C7-C8-O9-H19 -1°; hydrogen bond N1-H···O6 2.07 Å; hydrogen bond O9-H···O6 1.66 Å | 0.0
- 2: H14-N1-C2-O3 8°; N1-C2-C4-C5 48°; C2-C4-C5-O6 -59°; C4-C5-C7-C8 179°; C7-C8-O9-H19 2°; hydrogen bond N1-H···O6 2.08 Å; hydrogen bond O9-H···O6 1.65 Å | 0.6
- 3: H14-N1-C2-O3 -169°; N1-C2-C4-C5 -49°; C2-C4-C5-O6 59°; C4-C5-C7-C8 -179°; C7-C8-O9-H19 0°; hydrogen bond N1-H···O6 2.08 Å; hydrogen bond O9-H···O6 1.65 Å | 1.1
- 4: H14-N1-C2-O3 -8°; N1-C2-C4-C5 -47°; C2-C4-C5-O6 54°; C4-C5-C7-C8 -178°; C7-C8-O9-H19 -1°; hydrogen bond N1-H···O6 2.06 Å; hydrogen bond O9-H···O6 1.65 Å | 1.3

NC(=O)CC(=O)/C=C(/O)Cc1ccccc1

- 1: H17-N1-C2-O3 -10°; N1-C2-C4-C5 -42°; C2-C4-C5-O6 41°; C4-C5-C7-C8 -173°; C7-C8-O9-H22 -177°; hydrogen bond N1-H···O6 1.97 Å | 0.0
- 2: H17-N1-C2-O3 -166°; N1-C2-C4-C5 -45°; C2-C4-C5-O6 49°; C4-C5-C7-C8 177°; C7-C8-O9-H22 176°; hydrogen bond N1-H···O6 2.00 Å | 0.1
- 3: H17-N1-C2-O3 9°; N1-C2-C4-C5 47°; C2-C4-C5-O6 -52°; C4-C5-C7-C8 -174°; C7-C8-O9-H22 -172°; hydrogen bond N1-H···O6 2.02 Å | 0.5
- 4: H17-N1-C2-O3 167°; N1-C2-C4-C5 44°; C2-C4-C5-O6 -49°; C4-C5-C7-C8 -178°; C7-C8-O9-H22 3°; hydrogen bond N1-H···O6 2.00 Å | 1.1
- 5: H17-N1-C2-O3 166°; N1-C2-C4-C5 42°; C2-C4-C5-O6 -43°; C4-C5-C7-C8 -179°; C7-C8-O9-H22 3°; hydrogen bond N1-H···O6 1.98 Å | 1.3

NC(=O)CC(=O)/C=C(\O)c1ccncc1

- 1: H16-N1-C2-O3 -168°; N1-C2-C4-C5 -51°; C2-C4-C5-O6 61°; C4-C5-C7-C8 -179°; C7-C8-O9-H21 0°; hydrogen bond N1-H···O6 2.11 Å; hydrogen bond O9-H···O6 1.63 Å | 0.0
- 2: H16-N1-C2-O3 7°; N1-C2-C4-C5 48°; C2-C4-C5-O6 -59°; C4-C5-C7-C8 179°; C7-C8-O9-H21 0°; hydrogen bond N1-H···O6 2.08 Å; hydrogen bond O9-H···O6 1.62 Å | 0.2